**Bond dissociation enthalpies of NCC1C=C(O)C1 (calculated, isolated molecules, 298.15 K, ±1.8 kJ/mol)**

bond	radicals formed	bond dissociation enthalpy (kJ/mol)
C-C	[CH2]N + OC1=C[CH]C1	320.4
O-H	NCC1C=C([O])C1 + [H] (hydrogen atom)	332.4
C-N	[NH2] (amino radical) + [CH2]C1C=C(O)C1	356.8
C-H	N[CH]C1C=C(O)C1 + [H] (hydrogen atom)	383.8
C-H	NCC1[CH]C(O)=C1 + [H] (hydrogen atom)	384.9
C-H	NC[C]1C=C(O)C1 + [H] (hydrogen atom)	391.1
N-H	[NH]CC1C=C(O)C1 + [H] (hydrogen atom)	417.0
C-O	NCC1C=[C]C1 + [OH] (hydroxyl radical)	474.8
C-H	NCC1[C]=C(O)C1 + [H] (hydrogen atom)	475.9